Bond dissociation enthalpy by substituent (calculated, isolated molecules, 298.15 K, machine-learned potential, ±2 kJ/mol)

substituent: molecule, product, bond dissociation enthalpy (kJ/mol)
- H: C#CCCSSC, C#CCC[S] + C[S], 272
- difluoromethyl: C#CCCSSCC(F)F, C#CCC[S] + FC(F)C[S], 275
- trifluoromethoxy: C#CCCSSCOC(F)(F)F, C#CCC[S] + FC(F)(F)OC[S], 278
- chloromethyl: C#CCCSSCCCl, C#CCC[S] + [S]CCCl, 279
- propargyl: C#CCCSSCCC#C, C#CCC[S] + C#CCC[S], 280
- carboxymethyl: C#CCCSSCCC(=O)O, C#CCC[S] + O=C(O)CC[S], 280
- 4-methoxyphenyl: C#CCCSSCc1ccc(OC)cc1, C#CCC[S] + COc1ccc(C[S])cc1, 290